Enthalpies of isomers, computed (gas phase, 298.15 K)

**C10H16O3 (±0.01 eV)**

| isomer | ΔH relative to the lowest isomer listed (eV) |
| --- | --- |
| C=CO[C@H](/C=C\C(C)C)CC(=O)O | 0.031 |
| C=CO[C@H](/C=C/C(C)C)CC(=O)O | 0.000 |

**C12H15NOS (±0.011 eV)**

| isomer | ΔH relative to the lowest isomer listed (eV) |
| --- | --- |
| C=C[C@H](CN)S/C=C/Oc1ccccc1 | 0.009 |
| C=C[C@H](CN)S/C=C\Oc1ccccc1 | 0.000 |

**C14H16O4 (±0.012 eV)**

| isomer | ΔH relative to the lowest isomer listed (eV) |
| --- | --- |
| C=C[C@H](OC/C=C/Oc1ccccc1)C(=O)OC | 0.100 |
| C=C[C@H](OC/C=C\Oc1ccccc1)C(=O)OC | 0.000 |

**C9H11NO2 (±0.02 eV)**

| isomer | ΔH relative to the lowest isomer listed (eV) |
| --- | --- |
| CC(=O)N[C@@H]1C=C[C@@H](C=O)C=C1 | 0.000 |
| C=C(C)[C@@H]1C=C[C@H]([N+](=O)[O-])C=C1 | 3.209 |
| C=CC[C@@H]1C=C[C@H]([N+](=O)[O-])C=C1 | 3.342 |

**C14H10 (±0.03 eV)**

| isomer | ΔH relative to the lowest isomer listed (eV) |
| --- | --- |
| c1ccc2cc3ccccc3cc2c1 | 0.000 |
| C#Cc1cccc2ccc(C=C)cc12 | 2.252 |
| C#Cc1ccc(-c2ccccc2)cc1 | 1.943 |

**C11H12FNO2 (±0.011 eV)**

| isomer | ΔH relative to the lowest isomer listed (eV) |
| --- | --- |
| Nc1ccc(/C(O)=C\C(=O)CCF)cc1 | 0.577 |
| Nc1ccc(/C(O)=C/C(=O)CCF)cc1 | 0.000 |

**C10H9BrN2O6 (±0.013 eV)**

| isomer | ΔH relative to the lowest isomer listed (eV) |
| --- | --- |
| NC[C@H](C=O)C(=O)C#C[C@@]1([N+](=O)[O-])C[C@]1(Br)C(=O)O | 0.246 |
| NC[C@H](C=O)C(=O)C#C[C@]1([N+](=O)[O-])C[C@]1(Br)C(=O)O | 0.085 |
| NC[C@H](C=O)C(=O)C#C[C@]1([N+](=O)[O-])C[C@@]1(Br)C(=O)O | 0.303 |
| NC[C@H](C=O)C(=O)C#C[C@@]1([N+](=O)[O-])C[C@@]1(Br)C(=O)O | 0.000 |

**C8H7N3O3 (±0.03 eV)**

| isomer | ΔH relative to the lowest isomer listed (eV) |
| --- | --- |
| COc1nc2ccc([N+](=O)[O-])cc2[nH]1 | 2.883 |
| COc1c([N+](=O)[O-])cnc(C)c1C#N | 4.162 |
| COc1ccc2nc([N+](=O)[O-])[nH]c2c1 | 3.447 |
| C#C[C@H](O)Cc1cnnnc1C(=O)O | 3.803 |
| C=C(C(=O)NC(=O)O)c1cnccn1 | 0.000 |
| O[C@H](Oc1ccccn1)c1conn1 | 2.428 |